## Proton affinities of [SiH3]CPCCl, calculated (isolated molecules, 298.15 K, machine-learned potential, ±1.7 kJ/mol)

ion formed        atom  proton affinity (kJ/mol)
[SiH3]C[PH2+]CCl  P     881